**Enthalpies of homolysis, calculated (gas phase, 298.15 K, some bonds left out, ±1.9 kJ/mol)**

CS(=O)(=O)C=CF

bond  radicals formed                          enthalpy of homolysis (kJ/mol)
C-S   methyl radical, [CH3] + O=[S](=O)C=CF    305.7
C-S   C[S](=O)=O + [CH]=CF                     347.1
C-F   [CH]=CS(C)(=O)=O + fluorine atom, [F]    514.3
C-H   [CH2]S(=O)(=O)C=CF + hydrogen atom, [H]  436.4
C-H   CS(=O)(=O)[C]=CF + hydrogen atom, [H]    481.0
C-H   CS(=O)(=O)C=[C]F + hydrogen atom, [H]    479.1

CS(=O)(=O)C=CN

bond  radicals formed                          enthalpy of homolysis (kJ/mol)
C-S   methyl radical, [CH3] + NC=C[S](=O)=O    296.8
C-S   C[S](=O)=O + [CH]=CN                     371.5
C-N   [CH]=CS(C)(=O)=O + amino radical, [NH2]  456.6
C-H   [CH2]S(=O)(=O)C=CN + hydrogen atom, [H]  431.8
C-H   CS(=O)(=O)[C]=CN + hydrogen atom, [H]    480.1
C-H   CS(=O)(=O)C=[C]N + hydrogen atom, [H]    449.1
N-H   CS(=O)(=O)C=C[NH] + hydrogen atom, [H]   406.0

CS(=O)(=O)C=CO

bond  radicals formed                            enthalpy of homolysis (kJ/mol)
C-S   methyl radical, [CH3] + O=[S](=O)C=CO      303.9
C-S   C[S](=O)=O + [CH]=CO                       370.7
C-O   [CH]=CS(C)(=O)=O + hydroxyl radical, [OH]  486.2
C-H   [CH2]S(=O)(=O)C=CO + hydrogen atom, [H]    434.4
C-H   CS(=O)(=O)[C]=CO + hydrogen atom, [H]      483.1
C-H   CS(=O)(=O)C=[C]O + hydrogen atom, [H]      455.8
O-H   CS(=O)(=O)C=C[O] + hydrogen atom, [H]      400.8

CS(=O)(=O)C=CON=O

bond  radicals formed                             enthalpy of homolysis (kJ/mol)
C-S   methyl radical, [CH3] + O=NOC=C[S](=O)=O    303.4
C-S   C[S](=O)=O + [CH]=CON=O                     351.2
C-O   [CH]=CS(C)(=O)=O + [O]N=O                   304.6
N-O   CS(=O)(=O)C=C[O] + [N]=O                    96.4
C-H   [CH2]S(=O)(=O)C=CON=O + hydrogen atom, [H]  435.3
C-H   CS(=O)(=O)[C]=CON=O + hydrogen atom, [H]    480.3

CS(=O)(=O)C=COO

bond  radicals formed                            enthalpy of homolysis (kJ/mol)
C-S   methyl radical, [CH3] + O=[S](=O)C=COO     303.9
C-S   C[S](=O)=O + [CH]=COO                      356.3
C-O   [CH]=CS(C)(=O)=O + [O]O                    354.8
O-O   CS(=O)(=O)C=C[O] + hydroxyl radical, [OH]  115.2
C-H   [CH2]S(=O)(=O)C=COO + hydrogen atom, [H]   435.5
C-H   CS(=O)(=O)[C]=COO + hydrogen atom, [H]     477.6
O-H   CS(=O)(=O)C=CO[O] + hydrogen atom, [H]     382.7

CS(=O)(=O)C=CS

bond  radicals formed                            enthalpy of homolysis (kJ/mol)
C-S   methyl radical, [CH3] + O=[S](=O)C=CS      301.4
C-S   C[S](=O)=O + [CH]=CS                       342.1
C-S   [CH]=CS(C)(=O)=O + sulfanyl radical, [SH]  367.3
C-H   [CH2]S(=O)(=O)C=CS + hydrogen atom, [H]    435.2
C-H   CS(=O)(=O)[C]=CS + hydrogen atom, [H]      463.2
C-H   CS(=O)(=O)C=[C]S + hydrogen atom, [H]      439.2
S-H   CS(=O)(=O)C=C[S] + hydrogen atom, [H]      356.9

CS(=O)(=O)OC=CN

bond  radicals formed                           enthalpy of homolysis (kJ/mol)
C-S   methyl radical, [CH3] + NC=CO[S](=O)=O    324.4
O-S   C[S](=O)=O + NC=C[O]                      183.7
C-O   CS([O])(=O)=O + [CH]=CN                   421.9
C-N   [CH]=COS(C)(=O)=O + amino radical, [NH2]  445.0
C-H   [CH2]S(=O)(=O)OC=CN + hydrogen atom, [H]  438.6
C-H   CS(=O)(=O)O[C]=CN + hydrogen atom, [H]    478.1
C-H   CS(=O)(=O)OC=[C]N + hydrogen atom, [H]    448.0
N-H   CS(=O)(=O)OC=C[NH] + hydrogen atom, [H]   371.5

CS(=O)C=CC(=O)O

bond  radicals formed                           enthalpy of homolysis (kJ/mol)
C-S   methyl radical, [CH3] + O=[S]C=CC(=O)O    212.6
C-S   C[S]=O + [CH]=CC(=O)O                     270.9
C-C   [CH]=CS(C)=O + O=[C]O                     431.4
C-O   CS(=O)C=C[C]=O + hydroxyl radical, [OH]   444.3
C-H   [CH2]S(=O)C=CC(=O)O + hydrogen atom, [H]  428.4
C-H   CS(=O)[C]=CC(=O)O + hydrogen atom, [H]    458.2
C-H   CS(=O)C=[C]C(=O)O + hydrogen atom, [H]    463.4
O-H   CS(=O)C=CC([O])=O + hydrogen atom, [H]    461.4